## Bond dissociation enthalpies, calculated (gas phase, 298.15 K, ±2 kJ/mol)

### CC(C)(C)c1cocc1-c1ccccc1

| bond | radicals formed | bond dissociation enthalpy (kJ/mol) |
| --- | --- | --- |
| C-C | CC(C)(C)c1[c]coc1 + phenyl radical, [c]1ccccc1 | 511.4 |
| C-H | CC(C)(C)c1co[c]c1-c1ccccc1 + hydrogen atom, [H] | 500.7 |
| C-H | CC(C)(C)c1[c]occ1-c1ccccc1 + hydrogen atom, [H] | 497.6 |
| C-H | CC(C)(C)c1cocc1-c1cc[c]cc1 + hydrogen atom, [H] | 471.9 |
| C-H | CC(C)(C)c1cocc1-c1c[c]ccc1 + hydrogen atom, [H] | 470.8 |
| C-H | CC(C)(C)c1cocc1-c1[c]cccc1 + hydrogen atom, [H] | 469.2 |
| C-C | tert-butyl radical, C[C](C)C + [c]1cocc1-c1ccccc1 | 438.4 |
| C-H | [CH2]C(C)(C)c1cocc1-c1ccccc1 + hydrogen atom, [H] | 425.7 |
| C-C | methyl radical, [CH3] + C[C](C)c1cocc1-c1ccccc1 | 323.7 |

### CC(C)(C)c1cocc1Br

| bond | radicals formed | bond dissociation enthalpy (kJ/mol) |
| --- | --- | --- |
| C-H | CC(C)(C)c1co[c]c1Br + hydrogen atom, [H] | 506.5 |
| C-H | CC(C)(C)c1[c]occ1Br + hydrogen atom, [H] | 499.3 |
| C-C | tert-butyl radical, C[C](C)C + Brc1[c]coc1 | 454.4 |
| C-H | [CH2]C(C)(C)c1cocc1Br + hydrogen atom, [H] | 428.6 |
| C-Br | CC(C)(C)c1[c]coc1 + bromine atom, [Br] | 359.2 |
| C-C | methyl radical, [CH3] + C[C](C)c1cocc1Br | 332.2 |

### CC(C)(C)c1cocc1C#N

| bond | radicals formed | bond dissociation enthalpy (kJ/mol) |
| --- | --- | --- |
| C-C | CC(C)(C)c1[c]coc1 + [C]#N | 590.3 |
| C-H | CC(C)(C)c1co[c]c1C#N + hydrogen atom, [H] | 504.8 |
| C-H | CC(C)(C)c1[c]occ1C#N + hydrogen atom, [H] | 504.2 |
| C-C | tert-butyl radical, C[C](C)C + N#Cc1[c]coc1 | 461.3 |
| C-H | [CH2]C(C)(C)c1cocc1C#N + hydrogen atom, [H] | 429.7 |
| C-C | methyl radical, [CH3] + C[C](C)c1cocc1C#N | 366.9 |

### CC(C)(C)c1cocc1C(=O)O

| bond | radicals formed | bond dissociation enthalpy (kJ/mol) |
| --- | --- | --- |
| C-H | CC(C)(C)c1co[c]c1C(=O)O + hydrogen atom, [H] | 502.9 |
| C-H | CC(C)(C)c1[c]occ1C(=O)O + hydrogen atom, [H] | 502.3 |
| C-C | CC(C)(C)c1[c]coc1 + O=[C]O | 471.9 |
| O-H | CC(C)(C)c1cocc1C([O])=O + hydrogen atom, [H] | 459.1 |
| C-O | CC(C)(C)c1cocc1[C]=O + hydroxyl radical, [OH] | 452.7 |
| C-C | tert-butyl radical, C[C](C)C + O=C(O)c1[c]coc1 | 452.1 |
| C-H | [CH2]C(C)(C)c1cocc1C(=O)O + hydrogen atom, [H] | 428.4 |
| C-C | methyl radical, [CH3] + C[C](C)c1cocc1C(=O)O | 334.0 |

### CC(C)(C)c1cocc1C(F)(F)F

| bond | radicals formed | bond dissociation enthalpy (kJ/mol) |
| --- | --- | --- |
| C-F | CC(C)(C)c1cocc1[C](F)F + fluorine atom, [F] | 505.8 |
| C-H | CC(C)(C)c1co[c]c1C(F)(F)F + hydrogen atom, [H] | 504.9 |
| C-H | CC(C)(C)c1[c]occ1C(F)(F)F + hydrogen atom, [H] | 501.6 |
| C-C | CC(C)(C)c1[c]coc1 + F[C](F)F | 481.6 |
| C-C | tert-butyl radical, C[C](C)C + FC(F)(F)c1[c]coc1 | 447.5 |
| C-H | [CH2]C(C)(C)c1cocc1C(F)(F)F + hydrogen atom, [H] | 428.1 |
| C-C | methyl radical, [CH3] + C[C](C)c1cocc1C(F)(F)F | 324.8 |

### CC(C)(C)c1cocc1C1CC1

| bond | radicals formed | bond dissociation enthalpy (kJ/mol) |
| --- | --- | --- |
| C-H | CC(C)(C)c1co[c]c1C1CC1 + hydrogen atom, [H] | 498.2 |
| C-H | CC(C)(C)c1[c]occ1C1CC1 + hydrogen atom, [H] | 497.4 |
| C-C | CC(C)(C)c1[c]coc1 + [CH]1CC1 | 492.9 |
| C-H | CC(C)(C)c1cocc1C1[CH]C1 + hydrogen atom, [H] | 455.0 |
| C-C | tert-butyl radical, C[C](C)C + [c]1cocc1C1CC1 | 442.8 |
| C-H | [CH2]C(C)(C)c1cocc1C1CC1 + hydrogen atom, [H] | 428.3 |
| C-H | CC(C)(C)c1cocc1[C]1CC1 + hydrogen atom, [H] | 411.4 |
| C-C | methyl radical, [CH3] + C[C](C)c1cocc1C1CC1 | 325.6 |

### CC(C)(C)c1cocc1C=O

| bond | radicals formed | bond dissociation enthalpy (kJ/mol) |
| --- | --- | --- |
| C-H | CC(C)(C)c1[c]occ1C=O + hydrogen atom, [H] | 501.8 |
| C-H | CC(C)(C)c1co[c]c1C=O + hydrogen atom, [H] | 498.5 |
| C-C | tert-butyl radical, C[C](C)C + O=Cc1[c]coc1 | 455.1 |
| C-C | CC(C)(C)c1[c]coc1 + formyl radical, [CH]=O | 440.6 |
| C-H | [CH2]C(C)(C)c1cocc1C=O + hydrogen atom, [H] | 428.8 |
| C-H | CC(C)(C)c1cocc1[C]=O + hydrogen atom, [H] | 376.3 |
| C-C | methyl radical, [CH3] + C[C](C)c1cocc1C=O | 333.0 |

### CC(C)(C)c1cocc1CN

| bond | radicals formed | bond dissociation enthalpy (kJ/mol) |
| --- | --- | --- |
| C-H | CC(C)(C)c1co[c]c1CN + hydrogen atom, [H] | 498.9 |
| C-H | CC(C)(C)c1[c]occ1CN + hydrogen atom, [H] | 496.8 |
| C-C | tert-butyl radical, C[C](C)C + NCc1[c]coc1 | 441.8 |
| C-H | [CH2]C(C)(C)c1cocc1CN + hydrogen atom, [H] | 425.9 |
| C-C | CC(C)(C)c1[c]coc1 + [CH2]N | 419.9 |
| N-H | CC(C)(C)c1cocc1C[NH] + hydrogen atom, [H] | 419.6 |
| C-H | CC(C)(C)c1cocc1[CH]N + hydrogen atom, [H] | 344.0 |
| C-C | methyl radical, [CH3] + C[C](C)c1cocc1CN | 326.1 |
| C-N | [CH2]c1cocc1C(C)(C)C + amino radical, [NH2] | 307.7 |